Enthalpies of homolysis of N#Cc1ccc(C(O)C=CCCO)cc1, computed (gas phase, 298.15 K, machine-learned potential, ±0.03 eV):

bond: radicals formed | enthalpy of homolysis (eV)
- C-C: [C]#N + OCCC=CC(O)c1cc[c]cc1 | 5.851
- C-C: N#Cc1cc[c]cc1 + O[CH]C=CCCO | 3.746
- C-O: N#Cc1ccc([CH]C=CCCO)cc1 + [OH] | 3.275
- C-C: N#Cc1ccc([CH]O)cc1 + [CH]=CCCO | 3.707
- C-C: [CH]=CC(O)c1ccc(C#N)cc1 + [CH2]CO | 4.489
- C-C: [CH2]C=CC(O)c1ccc(C#N)cc1 + [CH2]O | 3.211
- C-O: [CH2]CC=CC(O)c1ccc(C#N)cc1 + [OH] | 4.182
- C-H: N#Cc1[c]cc(C(O)C=CCCO)cc1 + [H] | 4.947
- C-H: N#Cc1c[c]c(C(O)C=CCCO)cc1 + [H] | 4.983
- C-H: N#Cc1ccc([C](O)C=CCCO)cc1 + [H] | 3.124
- O-H: N#Cc1ccc(C([O])C=CCCO)cc1 + [H] | 4.713
- C-H: N#Cc1ccc(C(O)[C]=CCCO)cc1 + [H] | 4.753
- C-H: N#Cc1ccc(C(O)C=[C]CCO)cc1 + [H] | 4.671
- C-H: N#Cc1ccc(C(O)C=C[CH]CO)cc1 + [H] | 3.850
- C-H: N#Cc1ccc(C(O)C=CC[CH]O)cc1 + [H] | 4.174
- O-H: N#Cc1ccc(C(O)C=CCC[O])cc1 + [H] | 4.595